**Conformers, calculated (gas phase, atoms numbered as in the SMILES, hydrogens last, ±0.1 kcal/mol)**

C=CN1CC[C@H](SC)CC1=O

conformer: shape, relative energy (kcal/mol)
1: C1-C2-N3-C4 -1°; C5-C6-S7-C8 175°, 0.00
2: C1-C2-N3-C4 -1°; C5-C6-S7-C8 73°, 0.07
3: C1-C2-N3-C4 0°; C5-C6-S7-C8 62°, 0.39
4: C1-C2-N3-C4 2°; C5-C6-S7-C8 -90°, 1.05
5: C1-C2-N3-C4 2°; C5-C6-S7-C8 169°, 2.91

C=CN1CCCCC1=O

1: C1-C2-N3-C4 -1°, 0.00
2: C1-C2-N3-C4 -3°, 3.09
3: C1-C2-N3-C4 175°, 4.15
4: C1-C2-N3-C4 177°, 5.59

CC(=O)[C@H]1CCN(Br)C(=O)C1

1: C1-C2-C4-C5 173°, 0.00
2: C1-C2-C4-C5 -164°, 0.04
3: C1-C2-C4-C5 -162°, 0.06
4: C1-C2-C4-C5 87°, 0.44
5: C1-C2-C4-C5 -84°, 1.32